Computed enthalpies of homolysis (gas phase, 298.15 K, from a machine-learned potential, ±0.5 kcal/mol)

**CC(=O)CC(=O)CNC(C)=O**

bond: radicals formed | enthalpy of homolysis (kcal/mol)
C-C: [CH3] + CC(=O)NCC(=O)C[C]=O | 85.7
C-C: C[C]=O + [CH2]C(=O)CNC(C)=O | 76.4
C-C: [CH2]C(C)=O + CC(=O)NC[C]=O | 79.6
C-C: CC(=O)C[C]=O + [CH2]NC(C)=O | 79.2
C-N: [CH2]C(=O)CC(C)=O + CC([NH])=O | 90.7
C-N: CC(=O)CC(=O)C[NH] + C[C]=O | 97.2
C-C: CC(=O)CC(=O)CN[C]=O + [CH3] | 89.4
C-H: [CH2]C(=O)CC(=O)CNC(C)=O + [H] | 96.5
C-H: CC(=O)[CH]C(=O)CNC(C)=O + [H] | 91.8
C-H: CC(=O)CC(=O)[CH]NC(C)=O + [H] | 80.6
N-H: CC(=O)CC(=O)C[N]C(C)=O + [H] | 109.9
C-H: [CH2]C(=O)NCC(=O)CC(C)=O + [H] | 98.6

**CC(=O)CC(=O)COC(C)=O**

C-C: [CH3] + CC(=O)OCC(=O)C[C]=O | 86.6
C-C: C[C]=O + [CH2]C(=O)COC(C)=O | 78.2
C-C: [CH2]C(C)=O + CC(=O)OC[C]=O | 79.2
C-C: CC(=O)C[C]=O + [CH2]OC(C)=O | 83.6
C-O: [CH2]C(=O)CC(C)=O + CC([O])=O | 82.3
C-O: CC(=O)CC(=O)C[O] + C[C]=O | 99.3
C-C: CC(=O)CC(=O)CO[C]=O + [CH3] | 96.2
C-H: [CH2]C(=O)CC(=O)COC(C)=O + [H] | 96.5
C-H: CC(=O)[CH]C(=O)COC(C)=O + [H] | 92.2
C-H: CC(=O)CC(=O)[CH]OC(C)=O + [H] | 91.2
C-H: [CH2]C(=O)OCC(=O)CC(C)=O + [H] | 99.3

**CC(=O)CC(=O)CP(=O)(O)O**

C-C: [CH3] + O=[C]CC(=O)CP(=O)(O)O | 88.8
C-C: C[C]=O + [CH2]C(=O)CP(=O)(O)O | 79.7
C-C: [CH2]C(C)=O + O=[C]CP(=O)(O)O | 83.5
C-C: CC(=O)C[C]=O + [CH2]P(=O)(O)O | 89.2
C-P: [CH2]C(=O)CC(C)=O + O=[P](O)O | 90.6
O-P: CC(=O)CC(=O)C[P](=O)O + [OH] | 122.4
C-H: [CH2]C(=O)CC(=O)CP(=O)(O)O + [H] | 97.4
C-H: CC(=O)[CH]C(=O)CP(=O)(O)O + [H] | 94.2
C-H: CC(=O)CC(=O)[CH]P(=O)(O)O + [H] | 95.6
O-H: CC(=O)CC(=O)CP([O])(=O)O + [H] | 118.1

**CC(=O)CC(C)C**

C-C: [CH3] + CC(C)C[C]=O | 84.3
C-C: C[C]=O + [CH2]C(C)C | 83.9
C-C: [CH2]C(C)=O + C[CH]C | 82.5
C-C: C[CH]CC(C)=O + [CH3] | 88.6
C-H: [CH2]C(=O)CC(C)C + [H] | 96.4
C-H: CC(=O)[CH]C(C)C + [H] | 92.2
C-H: C[C](C)CC(C)=O + [H] | 96.7
C-H: [CH2]C(C)CC(C)=O + [H] | 101.7